Conformers (calculated, gas phase, atoms numbered as in the SMILES, hydrogens last, ±0.004 eV)

**O=C(O)C/C=C/C(=O)C[N+](=O)[O-]**

{"conformer": "1", "shape": "O1-C2-O3-H13 0°; O1-C2-C4-C5 -7°; C2-C4-C5-C6 -129°; C5-C6-C7-O8 -168°; C6-C7-C9-N10 59°", "delta_e_ev": 0.000}
{"conformer": "2", "shape": "O1-C2-O3-H13 0°; O1-C2-C4-C5 -12°; C2-C4-C5-C6 -134°; C5-C6-C7-O8 178°; C6-C7-C9-N10 180°", "delta_e_ev": 0.005}
{"conformer": "3", "shape": "O1-C2-O3-H13 0°; O1-C2-C4-C5 -131°; C2-C4-C5-C6 120°; C5-C6-C7-O8 168°; C6-C7-C9-N10 -56°", "delta_e_ev": 0.038}

**O=C(O)C/C=C\C(=O)C[N+](=O)[O-]**

{"conformer": "1", "shape": "O1-C2-O3-H13 0°; O1-C2-C4-C5 -4°; C2-C4-C5-C6 -173°; C5-C6-C7-O8 -8°; C6-C7-C9-N10 -31°", "delta_e_ev": 0.000}
{"conformer": "2", "shape": "O1-C2-O3-H13 1°; O1-C2-C4-C5 -13°; C2-C4-C5-C6 -69°; C5-C6-C7-O8 2°; C6-C7-C9-N10 34°", "delta_e_ev": 0.042}
{"conformer": "3", "shape": "O1-C2-O3-H13 180°; O1-C2-C4-C5 -101°; C2-C4-C5-C6 -95°; C5-C6-C7-O8 26°; C6-C7-C9-N10 27°; hydrogen bond O3-H···O8 1.82 Å", "delta_e_ev": 0.046}
{"conformer": "4", "shape": "O1-C2-O3-H13 -2°; O1-C2-C4-C5 -5°; C2-C4-C5-C6 58°; C5-C6-C7-O8 34°; C6-C7-C9-N10 -171°", "delta_e_ev": 0.057}